**Computed bonds broken and formed (gas phase, 298.15 K, bond dissociation enthalpies in kcal/mol, machine-learned potential, ±0.4 kcal/mol)**

O=C=C[N+](=O)[O-] + Br -> O=C=CBr + O=[NH+][O-]
Broken: C-N in O=C=C[N+](=O)[O-] 58.8, Br-H in Br 87.2
Formed: C-Br in O=C=CBr 66.0, N-H in O=[NH+][O-] 70.4
ΔH = 146.0 - 136.4 = 9.6 kcal/mol